Computed deprotonation enthalpies of CN(C)c1cccnc1S (isolated molecules, 298.15 K, machine-learned potential, ±0.02 eV)

ion formed: atom | deprotonation enthalpy (eV)
- CN(C)c1cccnc1[S-]: S | 14.817